Calculated conformers (isolated molecules, atoms numbered as in the SMILES, hydrogens last, ±0.4 kJ/mol):

C#CCCC(=O)/N=C\Br

conformer	shape	energy above the lowest (kJ/mol)
1	C2-C3-C4-C5 -180°; C3-C4-C5-O6 -4°; C4-C5-N7-C8 -94°	0.0
2	C2-C3-C4-C5 73°; C3-C4-C5-O6 14°; C4-C5-N7-C8 95°	3.1
3	C2-C3-C4-C5 72°; C3-C4-C5-O6 12°; C4-C5-N7-C8 -94°	3.8
4	C2-C3-C4-C5 -178°; C3-C4-C5-O6 80°; C4-C5-N7-C8 -98°	7.9

COC(=O)CC(=O)Nc1ccccc1

conformer	shape	energy above the lowest (kJ/mol)
1	C1-O2-C3-O4 -1°; O2-C3-C5-C6 139°; C3-C5-C6-O7 -150°; C5-C6-N8-C9 179°; C6-N8-C9-C10 -4°; hydrogen bond N8-H···O4 1.94 Å	0.0
2	C1-O2-C3-O4 -1°; O2-C3-C5-C6 151°; C3-C5-C6-O7 -159°; C5-C6-N8-C9 179°; C6-N8-C9-C10 179°; hydrogen bond N8-H···O4 1.90 Å	0.1
3	C1-O2-C3-O4 -2°; O2-C3-C5-C6 -74°; C3-C5-C6-O7 -133°; C5-C6-N8-C9 178°; C6-N8-C9-C10 2°	10.4

N#CC[C@H]1C(=O)N[C@H]1Cl

conformer	shape	energy above the lowest (kJ/mol)
1	C2-C3-C4-C5 -176°	0.0
2	C2-C3-C4-C5 81°	6.6
3	C2-C3-C4-C5 -36°	8.6

N#CC[C@H]1C(=O)N[C@@H]1Cl

conformer	shape	energy above the lowest (kJ/mol)
1	C2-C3-C4-C5 -57°	0.0
2	C2-C3-C4-C5 -168°	2.2
3	C2-C3-C4-C5 77°	9.7

c1cc(NOCO[C@H]2C[C@H]3SC[C@H]4CCCC[C@]43N2)ncn1

conformer	shape	energy above the lowest (kJ/mol)
1	C2-C3-N4-O5 27°; C3-N4-O5-C6 -129°; N4-O5-C6-O7 -66°; O5-C6-O7-C8 127°; C6-O7-C8-C9 162°; C12 on C13 axial; N19 on C18 axial; C10 on C18 equatorial	0.0
2	C2-C3-N4-O5 25°; C3-N4-O5-C6 -133°; N4-O5-C6-O7 -67°; O5-C6-O7-C8 127°; C6-O7-C8-C9 161°; C12 on C13 axial; N19 on C18 axial; C10 on C18 equatorial	0.1
3	C2-C3-N4-O5 28°; C3-N4-O5-C6 -147°; N4-O5-C6-O7 -70°; O5-C6-O7-C8 -72°; C6-O7-C8-C9 137°; C12 on C13 axial; N19 on C18 axial; C10 on C18 equatorial	2.5
4	C2-C3-N4-O5 29°; C3-N4-O5-C6 -132°; N4-O5-C6-O7 -70°; O5-C6-O7-C8 106°; C6-O7-C8-C9 97°; C12 on C13 axial; N19 on C18 axial; C10 on C18 equatorial	7.7
5	C2-C3-N4-O5 -155°; C3-N4-O5-C6 -103°; N4-O5-C6-O7 168°; O5-C6-O7-C8 -72°; C6-O7-C8-C9 93°; C12 on C13 axial; N19 on C18 axial; C10 on C18 equatorial	13.4

c1cc(NOCO[C@H]2C[C@H]3SC[C@@H]4CCCC[C@@]43N2)ncn1

conformer	shape	energy above the lowest (kJ/mol)
1	C2-C3-N4-O5 28°; C3-N4-O5-C6 -124°; N4-O5-C6-O7 79°; O5-C6-O7-C8 -84°; C6-O7-C8-C9 -161°; C12 on C13 equatorial; N19 on C18 equatorial; C10 on C18 axial	0.0
2	C2-C3-N4-O5 -30°; C3-N4-O5-C6 -96°; N4-O5-C6-O7 61°; O5-C6-O7-C8 -117°; C6-O7-C8-C9 -69°; C12 on C13 axial; N19 on C18 axial; C10 on C18 equatorial; hydrogen bond N4-H···N19 2.15 Å	9.0
3	C2-C3-N4-O5 28°; C3-N4-O5-C6 -114°; N4-O5-C6-O7 155°; O5-C6-O7-C8 77°; C6-O7-C8-C9 168°; C12 on C13 axial; N19 on C18 axial; C10 on C18 equatorial; hydrogen bond N19-H···O5 2.27 Å	11.6
4	C2-C3-N4-O5 -28°; C3-N4-O5-C6 123°; N4-O5-C6-O7 -75°; O5-C6-O7-C8 -80°; C6-O7-C8-C9 162°; C12 on C13 equatorial; N19 on C18 equatorial; C10 on C18 axial	15.7
5	C2-C3-N4-O5 -26°; C3-N4-O5-C6 119°; N4-O5-C6-O7 -178°; O5-C6-O7-C8 -78°; C6-O7-C8-C9 165°; C12 on C13 equatorial; N19 on C18 equatorial; C10 on C18 axial	25.7